# Bond strengths (computed, gas phase, 298.15 K, ±0.5 kcal/mol)

## CSc1cc(C(=O)O)ccn1

bond,radicals formed,bond dissociation enthalpy (kcal/mol)
C-S,[CH3] + O=C(O)c1ccnc([S])c1,74.6
C-S,C[S] + O=C(O)c1c[c]ncc1,84.9
C-C,CSc1c[c]ccn1 + O=[C]O,104.6
C-O,CSc1cc([C]=O)ccn1 + [OH],110.1
C-H,[CH2]Sc1cc(C(=O)O)ccn1 + [H],94.7
C-H,CSc1[c]c(C(=O)O)ccn1 + [H],114.8
O-H,CSc1cc(C([O])=O)ccn1 + [H],110.3
C-H,CSc1cc(C(=O)O)[c]cn1 + [H],115.5
C-H,CSc1cc(C(=O)O)c[c]n1 + [H],108.2

## CSc1cc(C(C)(C)C)ccn1

bond,radicals formed,bond dissociation enthalpy (kcal/mol)
C-S,[CH3] + CC(C)(C)c1ccnc([S])c1,73.7
C-S,C[S] + CC(C)(C)c1c[c]ncc1,84.5
C-C,CSc1c[c]ccn1 + C[C](C)C,99.1
C-C,CSc1cc([C](C)C)ccn1 + [CH3],76.6
C-H,[CH2]Sc1cc(C(C)(C)C)ccn1 + [H],94.5
C-H,CSc1[c]c(C(C)(C)C)ccn1 + [H],112.4
C-H,[CH2]C(C)(C)c1ccnc(SC)c1 + [H],102.2
C-H,CSc1cc(C(C)(C)C)[c]cn1 + [H],112.9
C-H,CSc1cc(C(C)(C)C)c[c]n1 + [H],107.7

## CSc1cc(C(C)=O)ccn1

bond,radicals formed,bond dissociation enthalpy (kcal/mol)
C-S,[CH3] + CC(=O)c1ccnc([S])c1,74.3
C-S,C[S] + CC(=O)c1c[c]ncc1,84.8
C-C,CSc1c[c]ccn1 + C[C]=O,96.1
C-C,CSc1cc([C]=O)ccn1 + [CH3],86.1
C-H,[CH2]Sc1cc(C(C)=O)ccn1 + [H],94.7
C-H,CSc1[c]c(C(C)=O)ccn1 + [H],112.7
C-H,[CH2]C(=O)c1ccnc(SC)c1 + [H],96.4
C-H,CSc1cc(C(C)=O)[c]cn1 + [H],113.7
C-H,CSc1cc(C(C)=O)c[c]n1 + [H],108.1

## CSc1cc(C(F)(F)F)ccn1

bond,radicals formed,bond dissociation enthalpy (kcal/mol)
C-S,[CH3] + FC(F)(F)c1ccnc([S])c1,75.1
C-S,C[S] + FC(F)(F)c1c[c]ncc1,85.1
C-C,CSc1c[c]ccn1 + F[C](F)F,108.4
C-F,CSc1cc([C](F)F)ccn1 + [F],118.5
C-H,[CH2]Sc1cc(C(F)(F)F)ccn1 + [H],94.9
C-H,CSc1[c]c(C(F)(F)F)ccn1 + [H],115.0
C-H,CSc1cc(C(F)(F)F)[c]cn1 + [H],115.5
C-H,CSc1cc(C(F)(F)F)c[c]n1 + [H],108.3

## CSc1cc(C)ccn1

bond,radicals formed,bond dissociation enthalpy (kcal/mol)
C-S,[CH3] + Cc1ccnc([S])c1,73.8
C-S,C[S] + Cc1c[c]ncc1,84.5
C-C,CSc1c[c]ccn1 + [CH3],103.6
C-H,[CH2]Sc1cc(C)ccn1 + [H],94.5
C-H,CSc1[c]c(C)ccn1 + [H],113.5
C-H,[CH2]c1ccnc(SC)c1 + [H],91.1
C-H,CSc1cc(C)[c]cn1 + [H],113.9
C-H,CSc1cc(C)c[c]n1 + [H],107.6

## CSc1cc(C=O)ccn1

bond,radicals formed,bond dissociation enthalpy (kcal/mol)
C-S,[CH3] + O=Cc1ccnc([S])c1,74.8
C-S,C[S] + O=Cc1c[c]ncc1,84.9
C-C,CSc1c[c]ccn1 + [CH]=O,96.8
C-H,[CH2]Sc1cc(C=O)ccn1 + [H],95.1
C-H,CSc1[c]c(C=O)ccn1 + [H],114.1
C-H,CSc1cc([C]=O)ccn1 + [H],91.5
C-H,CSc1cc(C=O)[c]cn1 + [H],115.1
C-H,CSc1cc(C=O)c[c]n1 + [H],108.3

## CSc1cc(Cc2ccccc2)ccn1

bond,radicals formed,bond dissociation enthalpy (kcal/mol)
C-S,[CH3] + [S]c1cc(Cc2ccccc2)ccn1,73.9
C-S,C[S] + [c]1cc(Cc2ccccc2)ccn1,84.6
C-C,CSc1c[c]ccn1 + [CH2]c1ccccc1,90.9
C-C,[CH2]c1ccnc(SC)c1 + [c]1ccccc1,91.9
C-H,[CH2]Sc1cc(Cc2ccccc2)ccn1 + [H],94.6
C-H,CSc1[c]c(Cc2ccccc2)ccn1 + [H],113.5
C-H,CSc1cc([CH]c2ccccc2)ccn1 + [H],83.6
C-H,CSc1cc(Cc2[c]cccc2)ccn1 + [H],112.6
C-H,CSc1cc(Cc2c[c]ccc2)ccn1 + [H],112.6
C-H,CSc1cc(Cc2cc[c]cc2)ccn1 + [H],113.0
C-H,CSc1cc(Cc2ccccc2)[c]cn1 + [H],113.9
C-H,CSc1cc(Cc2ccccc2)c[c]n1 + [H],107.8

## CSc1cc(Cl)ccn1

bond,radicals formed,bond dissociation enthalpy (kcal/mol)
C-S,[CH3] + [S]c1cc(Cl)ccn1,74.7
C-S,C[S] + Clc1c[c]ncc1,84.7
C-Cl,CSc1c[c]ccn1 + [Cl],96.1
C-H,[CH2]Sc1cc(Cl)ccn1 + [H],94.9
C-H,CSc1[c]c(Cl)ccn1 + [H],115.3
C-H,CSc1cc(Cl)[c]cn1 + [H],115.9
C-H,CSc1cc(Cl)c[c]n1 + [H],107.9